## Computed bonds broken and formed (isolated molecules, 298.15 K, bond dissociation enthalpies in kcal/mol, from a machine-learned potential, ±0.6 kcal/mol)

[N-]=[N+]=NCCC1CCC1 + ClCl -> [N-]=[N+]=NCCCl + ClC1CCC1; broken C-C in [N-]=[N+]=NCCC1CCC1 91.5, Cl-Cl in ClCl 57.8; formed C-Cl in [N-]=[N+]=NCCCl 84.8, C-Cl in ClC1CCC1 87.2; ΔH 149.3 - 172.0 = -22.7 kcal/mol

COP(=O)(OC)Oc1ccc(C=O)cc1 + O -> COP(=O)(OC)Oc1ccc(C(=O)O)cc1 + [H][H]; broken C-H in COP(=O)(OC)Oc1ccc(C=O)cc1 91.0, O-H in O 118.6; formed C-O in COP(=O)(OC)Oc1ccc(C(=O)O)cc1 109.6, H-H in [H][H] 104.1; ΔH 209.6 - 213.7 = -4.1 kcal/mol

C#CCP(C)c1ccccc1C(=O)O + N -> Nc1ccccc1C(=O)O + C#CCPC; broken C-P in C#CCP(C)c1ccccc1C(=O)O 85.6, N-H in N 107.2; formed C-N in Nc1ccccc1C(=O)O 108.8, P-H in C#CCPC 81.0; ΔH 192.8 - 189.8 = 3.0 kcal/mol

N#CN1CCN(Br)CC1 + [H][H] -> C#N + BrN1CCNCC1; broken C-N in N#CN1CCN(Br)CC1 109.8, H-H in [H][H] 104.1; formed C-H in C#N 126.3, N-H in BrN1CCNCC1 94.2; ΔH 213.9 - 220.5 = -6.6 kcal/mol

CSCS(=O)(=O)NCC(=O)O + CCl -> CS(=O)(=O)NCC(=O)O + CSCCl; broken S-C in CSCS(=O)(=O)NCC(=O)O 67.7, C-Cl in CCl 83.6; formed S-C in CS(=O)(=O)NCC(=O)O 74.9, C-Cl in CSCCl 76.0; ΔH 151.3 - 150.9 = 0.4 kcal/mol